# Bond strengths (calculated, isolated molecules, 298.15 K, machine-learned potential, ±2 kJ/mol)

## CC(C)C(C)(C)Cc1ccccc1

| bond | radicals formed | bond dissociation enthalpy (kJ/mol) |
| --- | --- | --- |
| C-C | C[C](C)C(C)C + benzyl radical ([CH2]c1ccccc1) | 306 |
| C-C | isopropyl radical (C[CH]C) + C[C](C)Cc1ccccc1 | 342 |
| C-C | C[C](Cc1ccccc1)C(C)C + methyl radical ([CH3]) | 356 |
| C-C | methyl radical ([CH3]) + C[CH]C(C)(C)Cc1ccccc1 | 359 |
| C-H | CC(C)C(C)(C)[CH]c1ccccc1 + hydrogen atom ([H]) | 378 |
| C-H | C[C](C)C(C)(C)Cc1ccccc1 + hydrogen atom ([H]) | 403 |
| C-H | [CH2]C(C)C(C)(C)Cc1ccccc1 + hydrogen atom ([H]) | 422 |
| C-H | [CH2]C(C)(Cc1ccccc1)C(C)C + hydrogen atom ([H]) | 425 |
| C-C | [CH2]C(C)(C)C(C)C + phenyl radical ([c]1ccccc1) | 429 |
| C-H | CC(C)C(C)(C)Cc1[c]cccc1 + hydrogen atom ([H]) | 468 |
| C-H | CC(C)C(C)(C)Cc1c[c]ccc1 + hydrogen atom ([H]) | 470 |
| C-H | CC(C)C(C)(C)Cc1cc[c]cc1 + hydrogen atom ([H]) | 472 |

## COc1cc(B(O)O)c(S(C)(=O)=O)cc1C(C)(C)C

| bond | radicals formed | bond dissociation enthalpy (kJ/mol) |
| --- | --- | --- |
| C-O | methyl radical ([CH3]) + CC(C)(C)c1cc(S(C)(=O)=O)c(B(O)O)cc1[O] | 279 |
| C-S | COc1cc(B(O)O)c([S](=O)=O)cc1C(C)(C)C + methyl radical ([CH3]) | 306 |
| C-C | COc1cc(B(O)O)c(S(C)(=O)=O)cc1[C](C)C + methyl radical ([CH3]) | 319 |
| C-S | COc1cc(B(O)O)[c]cc1C(C)(C)C + C[S](=O)=O | 360 |
| C-H | [CH2]Oc1cc(B(O)O)c(S(C)(=O)=O)cc1C(C)(C)C + hydrogen atom ([H]) | 411 |
| C-C | COc1[c]cc(S(C)(=O)=O)c(B(O)O)c1 + tert-butyl radical (C[C](C)C) | 419 |
| C-O | methoxy radical (C[O]) + CC(C)(C)c1[c]cc(B(O)O)c(S(C)(=O)=O)c1 | 420 |
| C-H | [CH2]C(C)(C)c1cc(S(C)(=O)=O)c(B(O)O)cc1OC + hydrogen atom ([H]) | 426 |
| C-H | [CH2]S(=O)(=O)c1cc(C(C)(C)C)c(OC)cc1B(O)O + hydrogen atom ([H]) | 436 |
| C-H | COc1[c]c(B(O)O)c(S(C)(=O)=O)cc1C(C)(C)C + hydrogen atom ([H]) | 466 |
| C-H | COc1cc(B(O)O)c(S(C)(=O)=O)[c]c1C(C)(C)C + hydrogen atom ([H]) | 470 |
| O-H | COc1cc(B([O])O)c(S(C)(=O)=O)cc1C(C)(C)C + hydrogen atom ([H]) | 489 |
| C-B | COc1c[c]c(S(C)(=O)=O)cc1C(C)(C)C + O[B]O | 515 |
| B-O | COc1cc([B]O)c(S(C)(=O)=O)cc1C(C)(C)C + hydroxyl radical ([OH]) | 627 |

## CC(C)C1CN(C)CCO1

| bond | radicals formed | bond dissociation enthalpy (kJ/mol) |
| --- | --- | --- |
| C-N | CC(C)C1C[N]CCO1 + methyl radical ([CH3]) | 336 |
| C-C | isopropyl radical (C[CH]C) + CN1C[CH]OCC1 | 364 |
| C-C | methyl radical ([CH3]) + C[CH]C1CN(C)CCO1 | 372 |
| C-H | [CH2]N1CCOC(C(C)C)C1 + hydrogen atom ([H]) | 389 |
| C-H | CC(C)C1CN(C)[CH]CO1 + hydrogen atom ([H]) | 389 |
| C-H | CC(C)C1[CH]N(C)CCO1 + hydrogen atom ([H]) | 389 |
| C-H | CC(C)[C]1CN(C)CCO1 + hydrogen atom ([H]) | 403 |
| C-H | C[C](C)C1CN(C)CCO1 + hydrogen atom ([H]) | 408 |
| C-H | CC(C)C1CN(C)C[CH]O1 + hydrogen atom ([H]) | 419 |
| C-H | [CH2]C(C)C1CN(C)CCO1 + hydrogen atom ([H]) | 427 |

## N#CCc1nccc(Br)n1

| bond | radicals formed | bond dissociation enthalpy (kJ/mol) |
| --- | --- | --- |
| C-Br | N#CCc1n[c]ccn1 + bromine atom ([Br]) | 321 |
| C-H | N#C[CH]c1nccc(Br)n1 + hydrogen atom ([H]) | 360 |
| C-C | [CH2]C#N + Brc1ccn[c]n1 | 390 |
| C-C | [C]#N + [CH2]c1nccc(Br)n1 | 451 |
| C-H | N#CCc1n[c]cc(Br)n1 + hydrogen atom ([H]) | 452 |
| C-H | N#CCc1nc[c]c(Br)n1 + hydrogen atom ([H]) | 486 |